# Calculated bond dissociation enthalpies (gas phase, 298.15 K, from a machine-learned potential, ±0.02 eV)

## CC(=O)CC(=O)N(C)CO

{"bond": "C-C", "radicals_formed": "[CH3] (methyl radical) + CN(CO)C(=O)C[C]=O", "bond_dissociation_enthalpy_ev": 3.785}
{"bond": "C-C", "radicals_formed": "C[C]=O (acetyl radical) + [CH2]C(=O)N(C)CO", "bond_dissociation_enthalpy_ev": 3.538}
{"bond": "C-C", "radicals_formed": "[CH2]C(C)=O + CN([C]=O)CO", "bond_dissociation_enthalpy_ev": 3.585}
{"bond": "C-N", "radicals_formed": "CC(=O)C[C]=O + C[N]CO", "bond_dissociation_enthalpy_ev": 4.128}
{"bond": "C-N", "radicals_formed": "CC(=O)CC(=O)[N]CO + [CH3] (methyl radical)", "bond_dissociation_enthalpy_ev": 4.031}
{"bond": "C-N", "radicals_formed": "C[N]C(=O)CC(C)=O + [CH2]O", "bond_dissociation_enthalpy_ev": 4.103}
{"bond": "C-O", "radicals_formed": "[CH2]N(C)C(=O)CC(C)=O + [OH] (hydroxyl radical)", "bond_dissociation_enthalpy_ev": 4.057}
{"bond": "C-H", "radicals_formed": "[CH2]C(=O)CC(=O)N(C)CO + [H] (hydrogen atom)", "bond_dissociation_enthalpy_ev": 4.184}
{"bond": "C-H", "radicals_formed": "CC(=O)[CH]C(=O)N(C)CO + [H] (hydrogen atom)", "bond_dissociation_enthalpy_ev": 4.025}
{"bond": "C-H", "radicals_formed": "[CH2]N(CO)C(=O)CC(C)=O + [H] (hydrogen atom)", "bond_dissociation_enthalpy_ev": 4.148}
{"bond": "C-H", "radicals_formed": "CC(=O)CC(=O)N(C)[CH]O + [H] (hydrogen atom)", "bond_dissociation_enthalpy_ev": 4.045}
{"bond": "O-H", "radicals_formed": "CC(=O)CC(=O)N(C)C[O] + [H] (hydrogen atom)", "bond_dissociation_enthalpy_ev": 4.700}

## CC(=O)CC(=O)N(C)CS

{"bond": "C-C", "radicals_formed": "[CH3] (methyl radical) + CN(CS)C(=O)C[C]=O", "bond_dissociation_enthalpy_ev": 3.748}
{"bond": "C-C", "radicals_formed": "C[C]=O (acetyl radical) + [CH2]C(=O)N(C)CS", "bond_dissociation_enthalpy_ev": 3.480}
{"bond": "C-C", "radicals_formed": "[CH2]C(C)=O + CN([C]=O)CS", "bond_dissociation_enthalpy_ev": 3.513}
{"bond": "C-N", "radicals_formed": "CC(=O)C[C]=O + C[N]CS", "bond_dissociation_enthalpy_ev": 4.047}
{"bond": "C-N", "radicals_formed": "CC(=O)CC(=O)[N]CS + [CH3] (methyl radical)", "bond_dissociation_enthalpy_ev": 3.978}
{"bond": "C-N", "radicals_formed": "C[N]C(=O)CC(C)=O + [CH2]S", "bond_dissociation_enthalpy_ev": 3.749}
{"bond": "C-S", "radicals_formed": "[CH2]N(C)C(=O)CC(C)=O + [SH] (sulfanyl radical)", "bond_dissociation_enthalpy_ev": 2.998}
{"bond": "C-H", "radicals_formed": "[CH2]C(=O)CC(=O)N(C)CS + [H] (hydrogen atom)", "bond_dissociation_enthalpy_ev": 4.160}
{"bond": "C-H", "radicals_formed": "CC(=O)[CH]C(=O)N(C)CS + [H] (hydrogen atom)", "bond_dissociation_enthalpy_ev": 4.085}
{"bond": "C-H", "radicals_formed": "[CH2]N(CS)C(=O)CC(C)=O + [H] (hydrogen atom)", "bond_dissociation_enthalpy_ev": 4.073}
{"bond": "C-H", "radicals_formed": "CC(=O)CC(=O)N(C)[CH]S + [H] (hydrogen atom)", "bond_dissociation_enthalpy_ev": 4.047}
{"bond": "S-H", "radicals_formed": "CC(=O)CC(=O)N(C)C[S] + [H] (hydrogen atom)", "bond_dissociation_enthalpy_ev": 3.834}

## CC(=O)CC(=O)N(C)CS(C)(=O)=O

{"bond": "C-C", "radicals_formed": "[CH3] (methyl radical) + CN(CS(C)(=O)=O)C(=O)C[C]=O", "bond_dissociation_enthalpy_ev": 3.745}
{"bond": "C-C", "radicals_formed": "C[C]=O (acetyl radical) + [CH2]C(=O)N(C)CS(C)(=O)=O", "bond_dissociation_enthalpy_ev": 3.477}
{"bond": "C-C", "radicals_formed": "[CH2]C(C)=O + CN([C]=O)CS(C)(=O)=O", "bond_dissociation_enthalpy_ev": 3.548}
{"bond": "C-N", "radicals_formed": "CC(=O)C[C]=O + C[N]CS(C)(=O)=O", "bond_dissociation_enthalpy_ev": 4.065}
{"bond": "C-N", "radicals_formed": "CC(=O)CC(=O)[N]CS(C)(=O)=O + [CH3] (methyl radical)", "bond_dissociation_enthalpy_ev": 4.030}
{"bond": "C-N", "radicals_formed": "C[N]C(=O)CC(C)=O + [CH2]S(C)(=O)=O", "bond_dissociation_enthalpy_ev": 4.125}
{"bond": "C-S", "radicals_formed": "[CH2]N(C)C(=O)CC(C)=O + C[S](=O)=O", "bond_dissociation_enthalpy_ev": 2.857}
{"bond": "C-S", "radicals_formed": "CC(=O)CC(=O)N(C)C[S](=O)=O + [CH3] (methyl radical)", "bond_dissociation_enthalpy_ev": 3.086}
{"bond": "C-H", "radicals_formed": "[CH2]C(=O)CC(=O)N(C)CS(C)(=O)=O + [H] (hydrogen atom)", "bond_dissociation_enthalpy_ev": 4.185}
{"bond": "C-H", "radicals_formed": "CC(=O)[CH]C(=O)N(C)CS(C)(=O)=O + [H] (hydrogen atom)", "bond_dissociation_enthalpy_ev": 4.104}
{"bond": "C-H", "radicals_formed": "[CH2]N(CS(C)(=O)=O)C(=O)CC(C)=O + [H] (hydrogen atom)", "bond_dissociation_enthalpy_ev": 4.111}
{"bond": "C-H", "radicals_formed": "CC(=O)CC(=O)N(C)[CH]S(C)(=O)=O + [H] (hydrogen atom)", "bond_dissociation_enthalpy_ev": 4.264}
{"bond": "C-H", "radicals_formed": "[CH2]S(=O)(=O)CN(C)C(=O)CC(C)=O + [H] (hydrogen atom)", "bond_dissociation_enthalpy_ev": 4.551}

## CC(=O)CC(=O)N(C)CS(C)=O

{"bond": "C-C", "radicals_formed": "[CH3] (methyl radical) + CN(CS(C)=O)C(=O)C[C]=O", "bond_dissociation_enthalpy_ev": 3.749}
{"bond": "C-C", "radicals_formed": "C[C]=O (acetyl radical) + [CH2]C(=O)N(C)CS(C)=O", "bond_dissociation_enthalpy_ev": 3.473}
{"bond": "C-C", "radicals_formed": "[CH2]C(C)=O + CN([C]=O)CS(C)=O", "bond_dissociation_enthalpy_ev": 3.532}
{"bond": "C-N", "radicals_formed": "CC(=O)C[C]=O + C[N]CS(C)=O", "bond_dissociation_enthalpy_ev": 3.986}
{"bond": "C-N", "radicals_formed": "CC(=O)CC(=O)[N]CS(C)=O + [CH3] (methyl radical)", "bond_dissociation_enthalpy_ev": 4.004}
{"bond": "C-N", "radicals_formed": "C[N]C(=O)CC(C)=O + [CH2]S(C)=O", "bond_dissociation_enthalpy_ev": 4.013}
{"bond": "C-S", "radicals_formed": "[CH2]N(C)C(=O)CC(C)=O + C[S]=O", "bond_dissociation_enthalpy_ev": 2.101}
{"bond": "C-S", "radicals_formed": "CC(=O)CC(=O)N(C)C[S]=O + [CH3] (methyl radical)", "bond_dissociation_enthalpy_ev": 2.436}
{"bond": "C-H", "radicals_formed": "[CH2]C(=O)CC(=O)N(C)CS(C)=O + [H] (hydrogen atom)", "bond_dissociation_enthalpy_ev": 4.217}
{"bond": "C-H", "radicals_formed": "CC(=O)[CH]C(=O)N(C)CS(C)=O + [H] (hydrogen atom)", "bond_dissociation_enthalpy_ev": 4.131}
{"bond": "C-H", "radicals_formed": "[CH2]N(CS(C)=O)C(=O)CC(C)=O + [H] (hydrogen atom)", "bond_dissociation_enthalpy_ev": 4.117}
{"bond": "C-H", "radicals_formed": "CC(=O)CC(=O)N(C)[CH]S(C)=O + [H] (hydrogen atom)", "bond_dissociation_enthalpy_ev": 4.141}
{"bond": "C-H", "radicals_formed": "[CH2]S(=O)CN(C)C(=O)CC(C)=O + [H] (hydrogen atom)", "bond_dissociation_enthalpy_ev": 4.386}

## CC(=O)CC(=O)N(C)C[N+](=O)[O-]

{"bond": "C-C", "radicals_formed": "[CH3] (methyl radical) + CN(C[N+](=O)[O-])C(=O)C[C]=O", "bond_dissociation_enthalpy_ev": 3.813}
{"bond": "C-C", "radicals_formed": "C[C]=O (acetyl radical) + [CH2]C(=O)N(C)C[N+](=O)[O-]", "bond_dissociation_enthalpy_ev": 3.479}
{"bond": "C-C", "radicals_formed": "[CH2]C(C)=O + CN([C]=O)C[N+](=O)[O-]", "bond_dissociation_enthalpy_ev": 3.560}
{"bond": "C-N", "radicals_formed": "CC(=O)C[C]=O + C[N]C[N+](=O)[O-]", "bond_dissociation_enthalpy_ev": 4.162}
{"bond": "C-N", "radicals_formed": "CC(=O)CC(=O)[N]C[N+](=O)[O-] + [CH3] (methyl radical)", "bond_dissociation_enthalpy_ev": 4.078}
{"bond": "C-N", "radicals_formed": "C[N]C(=O)CC(C)=O + [CH2][N+](=O)[O-]", "bond_dissociation_enthalpy_ev": 4.028}
{"bond": "C-H", "radicals_formed": "[CH2]C(=O)CC(=O)N(C)C[N+](=O)[O-] + [H] (hydrogen atom)", "bond_dissociation_enthalpy_ev": 4.171}
{"bond": "C-H", "radicals_formed": "CC(=O)[CH]C(=O)N(C)C[N+](=O)[O-] + [H] (hydrogen atom)", "bond_dissociation_enthalpy_ev": 4.106}
{"bond": "C-H", "radicals_formed": "[CH2]N(C[N+](=O)[O-])C(=O)CC(C)=O + [H] (hydrogen atom)", "bond_dissociation_enthalpy_ev": 4.178}
{"bond": "C-H", "radicals_formed": "CC(=O)CC(=O)N(C)[CH][N+](=O)[O-] + [H] (hydrogen atom)", "bond_dissociation_enthalpy_ev": 4.165}
{"bond": "C-N", "radicals_formed": "[CH2]N(C)C(=O)CC(C)=O + O=[N+][O-]", "bond_dissociation_enthalpy_ev": 2.407}

## CC(=O)CC(=O)N(C)C[SiH3]

{"bond": "C-C", "radicals_formed": "[CH3] (methyl radical) + CN(C[SiH3])C(=O)C[C]=O", "bond_dissociation_enthalpy_ev": 3.740}
{"bond": "C-C", "radicals_formed": "C[C]=O (acetyl radical) + [CH2]C(=O)N(C)C[SiH3]", "bond_dissociation_enthalpy_ev": 3.513}
{"bond": "C-C", "radicals_formed": "[CH2]C(C)=O + CN([C]=O)C[SiH3]", "bond_dissociation_enthalpy_ev": 3.492}
{"bond": "C-N", "radicals_formed": "CC(=O)C[C]=O + C[N]C[SiH3]", "bond_dissociation_enthalpy_ev": 3.888}
{"bond": "C-N", "radicals_formed": "CC(=O)CC(=O)[N]C[SiH3] + [CH3] (methyl radical)", "bond_dissociation_enthalpy_ev": 3.738}
{"bond": "C-N", "radicals_formed": "C[N]C(=O)CC(C)=O + [CH2][SiH3]", "bond_dissociation_enthalpy_ev": 3.736}
{"bond": "C-Si", "radicals_formed": "[CH2]N(C)C(=O)CC(C)=O + [SiH3]", "bond_dissociation_enthalpy_ev": 3.322}
{"bond": "C-H", "radicals_formed": "[CH2]C(=O)CC(=O)N(C)C[SiH3] + [H] (hydrogen atom)", "bond_dissociation_enthalpy_ev": 4.165}
{"bond": "C-H", "radicals_formed": "CC(=O)[CH]C(=O)N(C)C[SiH3] + [H] (hydrogen atom)", "bond_dissociation_enthalpy_ev": 4.073}
{"bond": "C-H", "radicals_formed": "[CH2]N(C[SiH3])C(=O)CC(C)=O + [H] (hydrogen atom)", "bond_dissociation_enthalpy_ev": 4.014}
{"bond": "C-H", "radicals_formed": "CC(=O)CC(=O)N(C)[CH][SiH3] + [H] (hydrogen atom)", "bond_dissociation_enthalpy_ev": 3.821}
{"bond": "Si-H", "radicals_formed": "CC(=O)CC(=O)N(C)C[SiH2] + [H] (hydrogen atom)", "bond_dissociation_enthalpy_ev": 4.020}

## CC(=O)CCC(=O)N(C)CCC#N

{"bond": "C-C", "radicals_formed": "[CH3] (methyl radical) + CN(CCC#N)C(=O)CC[C]=O", "bond_dissociation_enthalpy_ev": 3.740}
{"bond": "C-C", "radicals_formed": "C[C]=O (acetyl radical) + [CH2]CC(=O)N(C)CCC#N", "bond_dissociation_enthalpy_ev": 3.743}
{"bond": "C-C", "radicals_formed": "[CH2]C(C)=O + [CH2]C(=O)N(C)CCC#N", "bond_dissociation_enthalpy_ev": 3.621}
{"bond": "C-C", "radicals_formed": "[CH2]CC(C)=O + CN([C]=O)CCC#N", "bond_dissociation_enthalpy_ev": 3.877}
{"bond": "C-N", "radicals_formed": "CC(=O)CC[C]=O + C[N]CCC#N", "bond_dissociation_enthalpy_ev": 4.038}
{"bond": "C-N", "radicals_formed": "CC(=O)CCC(=O)[N]CCC#N + [CH3] (methyl radical)", "bond_dissociation_enthalpy_ev": 3.916}
{"bond": "C-N", "radicals_formed": "C[N]C(=O)CCC(C)=O + [CH2]CC#N", "bond_dissociation_enthalpy_ev": 3.967}
{"bond": "C-C", "radicals_formed": "[CH2]N(C)C(=O)CCC(C)=O + [CH2]C#N", "bond_dissociation_enthalpy_ev": 3.320}
{"bond": "C-C", "radicals_formed": "[CH2]CN(C)C(=O)CCC(C)=O + [C]#N", "bond_dissociation_enthalpy_ev": 5.301}
{"bond": "C-H", "radicals_formed": "[CH2]C(=O)CCC(=O)N(C)CCC#N + [H] (hydrogen atom)", "bond_dissociation_enthalpy_ev": 4.204}
{"bond": "C-H", "radicals_formed": "CC(=O)[CH]CC(=O)N(C)CCC#N + [H] (hydrogen atom)", "bond_dissociation_enthalpy_ev": 4.079}
{"bond": "C-H", "radicals_formed": "CC(=O)C[CH]C(=O)N(C)CCC#N + [H] (hydrogen atom)", "bond_dissociation_enthalpy_ev": 4.186}
{"bond": "C-H", "radicals_formed": "[CH2]N(CCC#N)C(=O)CCC(C)=O + [H] (hydrogen atom)", "bond_dissociation_enthalpy_ev": 4.101}
{"bond": "C-H", "radicals_formed": "CC(=O)CCC(=O)N(C)[CH]CC#N + [H] (hydrogen atom)", "bond_dissociation_enthalpy_ev": 4.214}
{"bond": "C-H", "radicals_formed": "CC(=O)CCC(=O)N(C)C[CH]C#N + [H] (hydrogen atom)", "bond_dissociation_enthalpy_ev": 4.089}

## CC(=O)CCN(C)C(C)=O

{"bond": "C-C", "radicals_formed": "[CH3] (methyl radical) + CC(=O)N(C)CC[C]=O", "bond_dissociation_enthalpy_ev": 3.703}
{"bond": "C-C", "radicals_formed": "C[C]=O (acetyl radical) + [CH2]CN(C)C(C)=O", "bond_dissociation_enthalpy_ev": 3.734}
{"bond": "C-C", "radicals_formed": "[CH2]C(C)=O + [CH2]N(C)C(C)=O", "bond_dissociation_enthalpy_ev": 3.364}
{"bond": "C-N", "radicals_formed": "[CH2]CC(C)=O + C[N]C(C)=O", "bond_dissociation_enthalpy_ev": 3.955}
{"bond": "C-N", "radicals_formed": "CC(=O)CC[N]C(C)=O + [CH3] (methyl radical)", "bond_dissociation_enthalpy_ev": 3.909}
{"bond": "C-N", "radicals_formed": "C[N]CCC(C)=O + C[C]=O (acetyl radical)", "bond_dissociation_enthalpy_ev": 3.966}
{"bond": "C-C", "radicals_formed": "CC(=O)CCN(C)[C]=O + [CH3] (methyl radical)", "bond_dissociation_enthalpy_ev": 3.754}
{"bond": "C-H", "radicals_formed": "[CH2]C(=O)CCN(C)C(C)=O + [H] (hydrogen atom)", "bond_dissociation_enthalpy_ev": 4.182}
{"bond": "C-H", "radicals_formed": "CC(=O)[CH]CN(C)C(C)=O + [H] (hydrogen atom)", "bond_dissociation_enthalpy_ev": 4.065}
{"bond": "C-H", "radicals_formed": "CC(=O)C[CH]N(C)C(C)=O + [H] (hydrogen atom)", "bond_dissociation_enthalpy_ev": 4.102}
{"bond": "C-H", "radicals_formed": "[CH2]N(CCC(C)=O)C(C)=O + [H] (hydrogen atom)", "bond_dissociation_enthalpy_ev": 4.012}
{"bond": "C-H", "radicals_formed": "[CH2]C(=O)N(C)CCC(C)=O + [H] (hydrogen atom)", "bond_dissociation_enthalpy_ev": 4.284}